## Bonds broken and formed, calculated (gas phase, 298.15 K, bond dissociation enthalpies in kJ/mol, ±2 kJ/mol)

BrCOc1ccccc1 + methane (C) -> toluene (Cc1ccccc1) + OCBr
Broken: C-O in BrCOc1ccccc1 418.6, C-H in methane (C) 438.0
Formed: C-C in toluene (Cc1ccccc1) 431.1, O-H in OCBr 439.5
ΔH = 856.6 - 870.6 = -14.0 kJ/mol